Electron affinities of radicals (calculated, gas phase, 298.15 K, machine-learned potential, ±0.5 kcal/mol):

radical: anion | electron affinity (kcal/mol)
[CH2]C(=O)ON=CCN: [CH2-]C(=O)ON=CCN | 45.7
CC(=O)ON=CC[NH]: CC(=O)ON=CC[NH-] | 37.5
[CH2]C(=O)ON=CCO: [CH2-]C(=O)ON=CCO | 49.9
CC(=O)ON=CC[O]: CC(=O)ON=CC[O-] | 60.2